Calculated bonds broken and formed (gas phase, 298.15 K, bond dissociation enthalpies in kcal/mol, ±0.4 kcal/mol)

CS(=O)CCF + water, O → CS(=O)CCO + hydrogen fluoride, F
Broken: C-F in CS(=O)CCF 110.5, O-H in water, O 118.6
Formed: C-O in CS(=O)CCO 95.1, F-H in hydrogen fluoride, F 136.3
ΔH = 229.1 - 231.4 = -2.3 kcal/mol

CS(=O)CCO + chloromethane, CCl → dimethyl sulfoxide, CS(C)=O + OCCCl
Broken: S-C in CS(=O)CCO 56.9, C-Cl in chloromethane, CCl 83.6
Formed: S-C in dimethyl sulfoxide, CS(C)=O 54.2, C-Cl in OCCCl 86.0
ΔH = 140.5 - 140.2 = 0.3 kcal/mol

CS(=O)CCS + methane, C → CCS + dimethyl sulfoxide, CS(C)=O
Broken: C-C in CS(=O)CCS 83.5, C-H in methane, C 104.7
Formed: C-C in CCS 83.7, C-H in dimethyl sulfoxide, CS(C)=O 101.5
ΔH = 188.2 - 185.2 = 3.0 kcal/mol

CS(=O)CCc1cccs1 + water, O → 2-hydroxythiophene, Oc1cccs1 + CCS(C)=O
Broken: C-C in CS(=O)CCc1cccs1 107.0, O-H in water, O 118.6
Formed: C-O in 2-hydroxythiophene, Oc1cccs1 110.6, C-H in CCS(C)=O 100.3
ΔH = 225.6 - 210.9 = 14.7 kcal/mol